Computed conformers (gas phase, atoms numbered as in the SMILES, hydrogens last, ±0.1 kcal/mol)

O=C(CF)Nc1cnc[nH]1:

{"conformer": "1", "shape": "O1-C2-C3-F4 -180°; O1-C2-N5-C6 0°; C2-N5-C6-C7 180°; hydrogen bond N10-H···O1 2.07 Å", "relative_energy_kcal_per_mol": 0.00}
{"conformer": "2", "shape": "O1-C2-C3-F4 -180°; O1-C2-N5-C6 0°; C2-N5-C6-C7 0°", "relative_energy_kcal_per_mol": 5.64}
{"conformer": "3", "shape": "O1-C2-C3-F4 0°; O1-C2-N5-C6 0°; C2-N5-C6-C7 180°; hydrogen bond N10-H···O1 2.06 Å", "relative_energy_kcal_per_mol": 5.78}

O=C(CF)Nc1nnc(C[C@@H]2C[C@H]2C(=O)O)[nH]1:

{"conformer": "1", "shape": "O1-C2-C3-F4 180°; O1-C2-N5-C6 -2°; C2-N5-C6-N7 -177°; N8-C9-C10-C11 140°; C9-C10-C11-C12 156°; hydrogen bond N17-H···O1 2.10 Å", "relative_energy_kcal_per_mol": 0.00}
{"conformer": "2", "shape": "O1-C2-C3-F4 179°; O1-C2-N5-C6 0°; C2-N5-C6-N7 179°; N8-C9-C10-C11 -18°; C9-C10-C11-C12 139°; hydrogen bond O16-H···N8 1.91 Å; hydrogen bond N17-H···O1 2.07 Å", "relative_energy_kcal_per_mol": 0.10}
{"conformer": "3", "shape": "O1-C2-C3-F4 179°; O1-C2-N5-C6 0°; C2-N5-C6-N7 180°; N8-C9-C10-C11 -133°; C9-C10-C11-C12 -88°; hydrogen bond N17-H···O1 2.09 Å", "relative_energy_kcal_per_mol": 0.18}
{"conformer": "4", "shape": "O1-C2-C3-F4 -180°; O1-C2-N5-C6 0°; C2-N5-C6-N7 180°; N8-C9-C10-C11 106°; C9-C10-C11-C12 -79°; hydrogen bond N17-H···O1 2.09 Å", "relative_energy_kcal_per_mol": 0.39}

O=C(CF)Nc1nnsn1:

{"conformer": "1", "shape": "O1-C2-C3-F4 179°; O1-C2-N5-C6 0°; C2-N5-C6-N7 -179°", "relative_energy_kcal_per_mol": 0.00}
{"conformer": "2", "shape": "O1-C2-C3-F4 -180°; O1-C2-N5-C6 -1°; C2-N5-C6-N7 0°", "relative_energy_kcal_per_mol": 1.73}
{"conformer": "3", "shape": "O1-C2-C3-F4 0°; O1-C2-N5-C6 -179°; C2-N5-C6-N7 180°", "relative_energy_kcal_per_mol": 1.90}
{"conformer": "4", "shape": "O1-C2-C3-F4 -1°; O1-C2-N5-C6 -179°; C2-N5-C6-N7 0°", "relative_energy_kcal_per_mol": 2.65}

O=C(CF)c1ccnnc1:

{"conformer": "1", "shape": "O1-C2-C3-F4 146°; O1-C2-C5-C6 -16°", "relative_energy_kcal_per_mol": 0.00}
{"conformer": "2", "shape": "O1-C2-C3-F4 151°; O1-C2-C5-C6 162°", "relative_energy_kcal_per_mol": 0.11}
{"conformer": "3", "shape": "O1-C2-C3-F4 -1°; O1-C2-C5-C6 -179°", "relative_energy_kcal_per_mol": 1.14}